**Enthalpies of isomers, computed (gas phase, 298.15 K, from a machine-learned potential, ±1.2 kJ/mol)**

C16H23N3O2S:

{"isomer": "O=C(Nc1ncon1)[C@H]1C[C@H]2CCCC[C@@H]2[C@H]2CCCS[C@@H]21", "delta_h_relative_to_the_lowest_isomer_listed_kj_per_mol": 0.0}
{"isomer": "O=C(Nc1ncon1)[C@H]1C[C@H]2CCCC[C@H]2[C@H]2CCCS[C@@H]21", "delta_h_relative_to_the_lowest_isomer_listed_kj_per_mol": 13.4}
{"isomer": "O=C(Nc1ncon1)[C@H]1C[C@H]2CCCC[C@H]2[C@@H]2CCCS[C@H]21", "delta_h_relative_to_the_lowest_isomer_listed_kj_per_mol": 37.8}
{"isomer": "O=C(Nc1ncon1)[C@H]1C[C@@H]2CCCC[C@H]2[C@H]2CCCS[C@H]21", "delta_h_relative_to_the_lowest_isomer_listed_kj_per_mol": 45.5}

C10H15NO3:

{"isomer": "CC(=O)C[C@H]1C(=O)NC(=O)[C@@H]1C(C)C", "delta_h_relative_to_the_lowest_isomer_listed_kj_per_mol": 0.0}
{"isomer": "CC(=O)C[C@H]1C(=O)NC(=O)[C@H]1C(C)C", "delta_h_relative_to_the_lowest_isomer_listed_kj_per_mol": 8.5}